Proton affinities (computed, gas phase, 298.15 K, ±1.9 kJ/mol):

Oc1ccc(S)s1

| ion formed | atom | proton affinity (kJ/mol) |
| --- | --- | --- |
| Oc1ccc([SH2+])s1 | S | 789 |

CCC(Cl)C(=O)O

| ion formed | atom | proton affinity (kJ/mol) |
| --- | --- | --- |
| CCC(Cl)C(O)=[OH+] | O | 800 |

NCCC(=O)NCN

| ion formed | atom | proton affinity (kJ/mol) |
| --- | --- | --- |
| NCCC(=[OH+])NCN | O | 962 |
| NCNC(=O)CC[NH3+] | N | 961 |
| NCCC(=O)NC[NH3+] | N | 953 |

N=C(N)CC(N)=O

| ion formed | atom | proton affinity (kJ/mol) |
| --- | --- | --- |
| NC(=[NH2+])CC(N)=O | N | 988 |

N#CCCC(=O)NO

| ion formed | atom | proton affinity (kJ/mol) |
| --- | --- | --- |
| N#CCCC(=[OH+])NO | O | 846 |
| N#CCCC(=O)N[OH2+] | O | 740 |

CS(=O)C1COOO1

| ion formed | atom | proton affinity (kJ/mol) |
| --- | --- | --- |
| CS(=[OH+])C1COOO1 | O | 850 |

NCNC(=O)CC1CC1

| ion formed | atom | proton affinity (kJ/mol) |
| --- | --- | --- |
| [NH3+]CNC(=O)CC1CC1 | N | 934 |
| NCNC(=[OH+])CC1CC1 | O | 927 |

O=C1CCCCN1S

| ion formed | atom | proton affinity (kJ/mol) |
| --- | --- | --- |
| [OH+]=C1CCCCN1S | O | 911 |

NN1C=CCC1

| ion formed | atom | proton affinity (kJ/mol) |
| --- | --- | --- |
| N[NH+]1C=CCC1 | N | 913 |
| [NH3+]N1C=CCC1 | N | 885 |

OCCc1csnn1

| ion formed | atom | proton affinity (kJ/mol) |
| --- | --- | --- |
| OCCc1csn[nH+]1 | N | 912 |
| OCCc1cs[nH+]n1 | N | 869 |

CC(C)(CS)S(C)(=O)=O

| ion formed | atom | proton affinity (kJ/mol) |
| --- | --- | --- |
| CC(C)(CS)S(C)(=O)=[OH+] | O | 848 |